Calculated positions (Å), relaxed molecules. Atoms in the order of the SMILES, hydrogens last

# Nc1ccc([C@H](C=O)CCCO)cc1

atom	x (Å)	y (Å)	z (Å)
N1	-1.324	-3.193	-3.569
C2	-0.912	-2.240	-2.637
C3	-0.600	-0.940	-3.039
C4	-0.133	-0.013	-2.118
C5	0.032	-0.347	-0.776
C6	0.522	0.665	0.241
C7	1.803	0.090	0.797
O8	1.955	-0.318	1.926
C9	-0.527	0.998	1.304
C10	-0.334	2.354	1.979
C11	0.945	2.500	2.789
O12	1.025	1.576	3.853
C13	-0.271	-1.652	-0.382
C14	-0.738	-2.585	-1.295
H15	-1.764	-2.811	-4.389
H16	-1.861	-3.950	-3.182
H17	-0.722	-0.659	-4.077
H18	0.098	0.992	-2.450
H19	0.799	1.571	-0.310
H20	2.622	-0.002	0.063
H21	-1.504	0.987	0.821
H22	-0.540	0.206	2.054
H23	-0.355	3.142	1.220
H24	-1.177	2.531	2.648
H25	1.825	2.421	2.141
H26	0.972	3.492	3.238
H27	1.267	0.726	3.469
H28	-0.141	-1.944	0.652
H29	-0.963	-3.593	-0.969

# OC[C@H](CCl)C(F)(F)F

atom	x (Å)	y (Å)	z (Å)
O1	0.911	1.644	-0.774
C2	-0.322	1.323	-0.165
C3	-0.399	-0.127	0.321
C4	0.805	-0.520	1.163
Cl5	0.810	0.394	2.691
C6	-0.561	-1.091	-0.834
F7	0.488	-1.057	-1.677
F8	-0.684	-2.356	-0.419
F9	-1.649	-0.806	-1.558
H10	0.970	1.191	-1.617
H11	-1.164	1.531	-0.828
H12	-0.405	1.971	0.703
H13	-1.307	-0.239	0.918
H14	1.730	-0.285	0.648
H15	0.779	-1.572	1.426

# O=C1[C@@H](Cl)CC[C@H]1c1cccs1

atom	x (Å)	y (Å)	z (Å)
O1	0.271	-0.482	-2.452
C2	-0.200	-0.844	-1.410
C3	-0.545	-2.288	-1.044
Cl4	0.962	-3.002	-0.384
C5	-1.587	-2.142	0.049
C6	-1.119	-0.913	0.838
C7	-0.623	0.062	-0.241
C8	0.426	1.041	0.166
C9	0.397	2.401	0.028
C10	1.580	3.033	0.498
C11	2.489	2.137	0.979
S12	1.915	0.528	0.863
H13	-0.827	-2.881	-1.907
H14	-1.688	-3.038	0.656
H15	-2.548	-1.937	-0.429
H16	-0.294	-1.187	1.495
H17	-1.906	-0.481	1.450
H18	-1.471	0.636	-0.628
H19	-0.445	2.927	-0.397
H20	1.749	4.099	0.479
H21	3.463	2.332	1.394

# C=C(F)/C=C/c1ccc(N)cc1

atom	x (Å)	y (Å)	z (Å)
C1	4.428	-0.511	1.645
C2	3.192	-0.985	1.495
F3	2.900	-2.203	1.994
C4	2.085	-0.325	0.838
C5	0.864	-0.872	0.719
C6	-0.298	-0.271	0.071
C7	-1.497	-0.988	0.028
C8	-2.633	-0.473	-0.577
C9	-2.606	0.792	-1.166
N10	-3.755	1.345	-1.727
C11	-1.412	1.523	-1.124
C12	-0.284	0.999	-0.520
H13	4.674	0.461	1.251
H14	5.184	-1.087	2.154
H15	2.309	0.656	0.439
H16	0.709	-1.857	1.140
H17	-1.537	-1.971	0.478
H18	-3.548	-1.050	-0.592
H19	-3.582	2.044	-2.429
H20	-4.433	0.670	-2.039
H21	-1.379	2.509	-1.568
H22	0.620	1.592	-0.510

# C#CC[C@H](O)[C@H](O)CCO

atom	x (Å)	y (Å)	z (Å)
C1	-3.177	0.675	1.411
C2	-1.975	0.685	1.505
C3	-0.518	0.663	1.599
C4	0.085	-0.657	1.115
O5	1.496	-0.640	1.252
C6	-0.319	-1.047	-0.309
O7	0.401	-2.215	-0.672
C8	-0.175	0.025	-1.394
C9	1.231	0.443	-1.762
O10	1.784	1.256	-0.713
H11	-4.236	0.674	1.337
H12	-0.097	1.487	1.021
H13	-0.214	0.810	2.636
H14	-0.258	-1.461	1.767
H15	1.817	0.103	0.718
H16	-1.374	-1.320	-0.278
H17	1.234	-2.169	-0.189
H18	-0.767	0.905	-1.137
H19	-0.619	-0.400	-2.296
H20	1.853	-0.439	-1.924
H21	1.202	1.025	-2.684
H22	2.631	1.596	-1.007

# CCc1cccc(C#N)c1

atom	x (Å)	y (Å)	z (Å)
C1	0.174	1.467	2.265
C2	-0.808	1.383	1.098
C3	-0.314	0.459	0.020
C4	0.503	0.930	-1.009
C5	1.000	0.071	-1.983
C6	0.689	-1.280	-1.948
C7	-0.127	-1.760	-0.923
C8	-0.466	-3.155	-0.874
N9	-0.743	-4.278	-0.830
C10	-0.625	-0.897	0.053
H11	1.145	1.830	1.927
H12	0.323	0.486	2.714
H13	-0.194	2.144	3.035
H14	-1.776	1.033	1.458
H15	-0.965	2.377	0.677
H16	0.748	1.984	-1.047
H17	1.628	0.457	-2.773
H18	1.066	-1.960	-2.698
H19	-1.260	-1.290	0.836

# O/N=C(\COC(F)(F)F)c1cccs1

atom	x (Å)	y (Å)	z (Å)
O1	-2.633	-1.855	-0.653
N2	-2.231	-0.528	-0.789
C3	-1.107	-0.285	-0.218
C4	-0.311	-1.303	0.544
O5	0.882	-1.558	-0.222
C6	1.815	-2.263	0.428
F7	2.819	-2.486	-0.398
F8	1.360	-3.438	0.871
F9	2.291	-1.612	1.500
C10	-0.598	1.075	-0.309
C11	0.559	1.570	0.241
C12	0.753	2.947	-0.037
C13	-0.258	3.465	-0.794
S14	-1.449	2.297	-1.175
H15	-3.463	-1.864	-1.134
H16	-0.039	-0.903	1.520
H17	-0.872	-2.223	0.660
H18	1.252	0.967	0.810
H19	1.600	3.520	0.305
H20	-0.366	4.476	-1.150

# C#C/C=N\C(=O)C[Si](C)(C)C

atom	x (Å)	y (Å)	z (Å)
C1	3.849	0.005	2.741
C2	3.475	-0.497	1.709
C3	3.028	-1.110	0.492
N4	2.066	-0.688	-0.229
C5	1.389	0.504	0.137
O6	1.831	1.584	-0.176
C7	0.060	0.280	0.773
Si8	-1.326	0.122	-0.517
C9	-2.931	-0.009	0.426
C10	-1.050	-1.410	-1.540
C11	-1.310	1.646	-1.586
H12	4.176	0.462	3.642
H13	3.550	-2.007	0.175
H14	-0.165	1.147	1.395
H15	0.070	-0.621	1.389
H16	-2.944	-0.890	1.068
H17	-3.776	-0.086	-0.260
H18	-3.092	0.867	1.055
H19	-1.066	-2.307	-0.920
H20	-0.086	-1.375	-2.048
H21	-1.830	-1.512	-2.296
H22	-2.079	1.584	-2.357
H23	-0.343	1.769	-2.075
H24	-1.495	2.543	-0.994